# Computed conformers (isolated molecules, atoms numbered as in the SMILES, hydrogens last, ±0.4 kJ/mol)

## CC(=O)Nc1ccccc1C(=O)Cc1ccccc1

{"conformer": "1", "shape": "C1-C2-N4-C5 180°; C2-N4-C5-C6 1°; C9-C10-C11-O12 177°; C10-C11-C13-C14 77°; C11-C13-C14-C15 48°; hydrogen bond N4-H···O12 1.78 Å", "energy_above_the_lowest_kj_per_mol": 0.0}
{"conformer": "2", "shape": "C1-C2-N4-C5 177°; C2-N4-C5-C6 0°; C9-C10-C11-O12 -177°; C10-C11-C13-C14 -78°; C11-C13-C14-C15 -48°; hydrogen bond N4-H···O12 1.78 Å", "energy_above_the_lowest_kj_per_mol": 0.1}
{"conformer": "3", "shape": "C1-C2-N4-C5 177°; C2-N4-C5-C6 5°; C9-C10-C11-O12 174°; C10-C11-C13-C14 78°; C11-C13-C14-C15 -135°; hydrogen bond N4-H···O12 1.78 Å", "energy_above_the_lowest_kj_per_mol": 0.2}

## CC(=O)Nc1ccccc1C(=O)Nc1cnc(F)cn1

{"conformer": "1", "shape": "C1-C2-N4-C5 -177°; C2-N4-C5-C6 12°; C9-C10-C11-O12 153°; C10-C11-N13-C14 179°; C11-N13-C14-C15 -7°; hydrogen bond N4-H···O12 1.85 Å", "energy_above_the_lowest_kj_per_mol": 0.0}
{"conformer": "2", "shape": "C1-C2-N4-C5 -179°; C2-N4-C5-C6 -11°; C9-C10-C11-O12 -153°; C10-C11-N13-C14 -179°; C11-N13-C14-C15 6°; hydrogen bond N4-H···O12 1.85 Å", "energy_above_the_lowest_kj_per_mol": 0.2}
{"conformer": "3", "shape": "C1-C2-N4-C5 176°; C2-N4-C5-C6 135°; C9-C10-C11-O12 126°; C10-C11-N13-C14 -174°; C11-N13-C14-C15 -15°", "energy_above_the_lowest_kj_per_mol": 19.9}
{"conformer": "4", "shape": "C1-C2-N4-C5 -178°; C2-N4-C5-C6 -20°; C9-C10-C11-O12 -140°; C10-C11-N13-C14 25°; C11-N13-C14-C15 23°; hydrogen bond N4-H···O12 1.93 Å", "energy_above_the_lowest_kj_per_mol": 22.4}
{"conformer": "5", "shape": "C1-C2-N4-C5 -177°; C2-N4-C5-C6 19°; C9-C10-C11-O12 39°; C10-C11-N13-C14 176°; C11-N13-C14-C15 8°", "energy_above_the_lowest_kj_per_mol": 23.2}

## CC(=O)Nc1ccccc1[C@@H](C(=O)OCCl)c1ncc(S)cn1

{"conformer": "1", "shape": "C1-C2-N4-C5 -176°; C2-N4-C5-C6 -58°; C9-C10-C11-C12 133°; C10-C11-C12-O13 135°; C11-C12-O14-C15 178°; hydrogen bond N4-H···N18 2.03 Å", "energy_above_the_lowest_kj_per_mol": 0.0}
{"conformer": "2", "shape": "C1-C2-N4-C5 -176°; C2-N4-C5-C6 -57°; C9-C10-C11-C12 132°; C10-C11-C12-O13 136°; C11-C12-O14-C15 178°; hydrogen bond N4-H···N18 2.02 Å", "energy_above_the_lowest_kj_per_mol": 1.0}
{"conformer": "3", "shape": "C1-C2-N4-C5 178°; C2-N4-C5-C6 52°; C9-C10-C11-C12 109°; C10-C11-C12-O13 41°; C11-C12-O14-C15 -177°; hydrogen bond N4-H···O13 2.02 Å", "energy_above_the_lowest_kj_per_mol": 7.2}
{"conformer": "4", "shape": "C1-C2-N4-C5 -176°; C2-N4-C5-C6 23°; C9-C10-C11-C12 -31°; C10-C11-C12-O13 134°; C11-C12-O14-C15 -174°; hydrogen bond N4-H···N23 2.14 Å", "energy_above_the_lowest_kj_per_mol": 18.3}
{"conformer": "5", "shape": "C1-C2-N4-C5 179°; C2-N4-C5-C6 28°; C9-C10-C11-C12 -33°; C10-C11-C12-O13 136°; C11-C12-O14-C15 -173°; hydrogen bond N4-H···N23 2.17 Å", "energy_above_the_lowest_kj_per_mol": 19.8}

## CC(=O)Nc1ccccc1[C@@H](O)Cc1nnn[nH]1

{"conformer": "1", "shape": "C1-C2-N4-C5 169°; C2-N4-C5-C6 -75°; C9-C10-C11-O12 -13°; C10-C11-O12-H28 81°; C10-C11-C13-C14 -52°; hydrogen bond O12-H···N15 2.23 Å; hydrogen bond N18-H···O3 1.94 Å", "energy_above_the_lowest_kj_per_mol": 0.0}
{"conformer": "2", "shape": "C1-C2-N4-C5 176°; C2-N4-C5-C6 70°; C9-C10-C11-O12 131°; C10-C11-O12-H28 -73°; C10-C11-C13-C14 46°; hydrogen bond N4-H···O12 2.28 Å; hydrogen bond N18-H···O3 1.91 Å", "energy_above_the_lowest_kj_per_mol": 0.8}
{"conformer": "3", "shape": "C1-C2-N4-C5 167°; C2-N4-C5-C6 -103°; C9-C10-C11-O12 137°; C10-C11-O12-H28 -17°; C10-C11-C13-C14 -72°; hydrogen bond O12-H···O3 1.82 Å", "energy_above_the_lowest_kj_per_mol": 6.7}
{"conformer": "4", "shape": "C1-C2-N4-C5 175°; C2-N4-C5-C6 -120°; C9-C10-C11-O12 -46°; C10-C11-O12-H28 170°; C10-C11-C13-C14 160°; hydrogen bond N18-H···O3 2.12 Å", "energy_above_the_lowest_kj_per_mol": 8.3}
{"conformer": "5", "shape": "C1-C2-N4-C5 -175°; C2-N4-C5-C6 20°; C9-C10-C11-O12 135°; C10-C11-O12-H28 -177°; C10-C11-C13-C14 178°; hydrogen bond N4-H···O12 1.92 Å; hydrogen bond O12-H···N15 2.00 Å", "energy_above_the_lowest_kj_per_mol": 9.4}